## Enthalpies of isomers (calculated, isolated molecules, 298.15 K)

### C15H19N3O (±0.8 kcal/mol)

isomer: relative enthalpy (kcal/mol)
CCO[C@H]1CC[C@@H](Nc2ccc3ncccc3n2)C1: 0.0
CNCC(C)(C)c1ccc2ncnc(C(C)=O)c2c1: 3.1

### C8H8N2O2 (±0.2 kcal/mol)

N#C[C@H]1C(=O)NC(=O)[C@@H]1C1CC1: 0.0
N#C[C@H]1C(=O)NC(=O)[C@H]1C1CC1: 0.7

### C9H10ClNOSi (±0.6 kcal/mol)

N#CCCO[SiH2]c1ccc(Cl)cc1: 0.0
N#Cc1ccc(CO[SiH2]CCl)cc1: 1.6
O=C(C[SiH3])/N=C/c1ccc(Cl)cc1: 24.3

### C8H12Br2FNO3S3 (±0.3 kcal/mol)

OCCS[C@]1(F)O[C@H](Br)S[C@]2(OCBr)NCS[C@@H]21: 0.0
OCCS[C@]1(F)O[C@H](Br)S[C@]2(OCBr)NCS[C@H]21: 2.9
OCCS[C@]1(F)O[C@H](Br)S[C@@]2(OCBr)NCS[C@@H]12: 3.2
OCCS[C@]1(F)O[C@@H](Br)S[C@]2(OCBr)NCS[C@H]21: 4.2

### C14H19N5 (±0.3 kcal/mol)

CN(C)[C@H]1CNC[C@@H]2[C@@H]1Cc1cnncc1[C@H]2C#N: 0.0
CN(C)[C@H]1CNC[C@H]2[C@@H]1Cc1cnncc1[C@@H]2C#N: 0.2
CN(C)[C@H]1CNC[C@H]2[C@H]1Cc1cnncc1[C@@H]2C#N: 3.6
CN(C)[C@H]1CNC[C@H]2[C@@H]1Cc1cnncc1[C@H]2C#N: 4.1

### C14H22BN5O3 (±0.3 kcal/mol)

C[C@](C#C[C@]12CC[C@H]1CC[C@@H]2CN)(CB(O)O)Oc1nn[nH]n1: 0.0
C[C@](C#C[C@]12CC[C@H]1CC[C@H]2CN)(CB(O)O)Oc1nn[nH]n1: 1.4
C[C@](C#C[C@]12CC[C@@H]1CC[C@@H]2CN)(CB(O)O)Oc1nn[nH]n1: 21.9
C[C@](C#C[C@]12CC[C@@H]1CC[C@H]2CN)(CB(O)O)Oc1nn[nH]n1: 24.6

### C11H11N3O (±0.7 kcal/mol)

NC(=O)c1c[nH]c(Cc2ccccc2)n1: 0.0
Cn1cnc(CC(=O)c2ccccc2)n1: 29.4
c1nncc2c3c(ncc12)OCCCC3: 51.6

### C6H10F2N2O (±0.2 kcal/mol)

CN(/C=C/C(N)=O)CC(F)F: 0.0
CN(/C=C\C(N)=O)CC(F)F: 3.4